Calculated forces (±9 meV/Å), one bond to hydrogen stretched or pressed. Atoms in the order of the SMILES, hydrogens last

molecule,bond,relaxed length (Å),length (Å),"force on H, away from its neighbour (meV/Å)",energy above the relaxed shape (meV)
O=C(O)c1cc(Cc2ccccc2)n[nH]1,C9–H20,1.083,0.953,6613,377
Cc1ccc(C/C(=N\O)c2cccs2)cc1,C1–H19,1.090,1.417,-4386,978
CP(C)COC(=O)Cc1ccc(Cl)cc1,C3–H21,1.090,1.417,-4464,990